## Reaction enthalpies from bond strengths, computed (isolated molecules, 298.15 K, bond dissociation enthalpies in kcal/mol, from a machine-learned potential, ±0.6 kcal/mol)

CSc1cc2ccc(S(C)(=O)=O)cc2o1 + ammonia, N → CS(N)(=O)=O + CSc1cc2ccccc2o1: ΔH -0.5 kcal/mol
  broken: S-C in CSc1cc2ccc(S(C)(=O)=O)cc2o1 83.8, N-H in ammonia, N 107.2
  formed: S-N in CS(N)(=O)=O 78.4, C-H in CSc1cc2ccccc2o1 113.1

CSc1ccc2cc(Br)oc2c1 + ammonia, N → methylamine, CN + Sc1ccc2cc(Br)oc2c1: ΔH 10.4 kcal/mol
  broken: C-S in CSc1ccc2cc(Br)oc2c1 66.2, N-H in ammonia, N 107.2
  formed: C-N in methylamine, CN 84.2, S-H in Sc1ccc2cc(Br)oc2c1 78.8